**Geometry, calculated (gas phase, Å, at the energy minimum)**

**CS(=O)(=O)c1ccc(CO)o1, C6H8O4S**

Rotational constants (GHz): 2.090, 0.578, 0.519

19
C6H8O4S
C 2.557 -0.602 1.373
S 1.624 -1.610 0.267
O 0.902 -2.563 1.049
O 2.475 -2.020 -0.806
C 0.487 -0.489 -0.437
C 0.408 0.008 -1.697
C -0.744 0.852 -1.703
C -1.263 0.810 -0.447
C -2.458 1.410 0.200
O -3.475 0.457 0.453
O -0.515 -0.010 0.346
H 3.278 -1.264 1.847
H 3.061 0.175 0.806
H 1.883 -0.183 2.115
H 1.082 -0.219 -2.503
H -1.143 1.410 -2.531
H -2.159 1.916 1.121
H -2.886 2.148 -0.473
H -3.112 -0.226 1.021

**CS(=O)(=O)c1ccc2ccc(C(N)=O)cc2n1, C11H10N2O3S**

Rotational constants (GHz): 1.040, 0.211, 0.183

27
C11H10N2O3S
C 1.589 -3.698 -0.089
S 0.744 -3.331 1.413
O -0.235 -4.349 1.659
O 1.715 -3.013 2.414
C -0.158 -1.837 1.020
C -1.476 -1.708 1.505
C -2.129 -0.532 1.248
C -1.474 0.480 0.511
C -2.083 1.720 0.194
C -1.403 2.660 -0.530
C -0.076 2.415 -0.963
C 0.588 3.500 -1.756
N 1.946 3.439 -1.844
O -0.063 4.366 -2.308
C 0.533 1.219 -0.678
C -0.153 0.229 0.066
N 0.495 -0.939 0.330
H 2.240 -2.866 -0.335
H 2.162 -4.598 0.121
H 0.858 -3.882 -0.871
H -1.927 -2.525 2.047
H -3.142 -0.370 1.593
H -3.094 1.908 0.530
H -1.854 3.606 -0.793
H 2.395 4.222 -2.283
H 2.476 2.907 -1.181
H 1.529 0.976 -1.022

**CC(=O)Nc1ccc(CO)[nH]1, C7H10N2O2**

Rotational constants (GHz): 2.231, 0.632, 0.509

21
C7H10N2O2
C 0.375 3.364 1.775
C 0.084 1.954 1.334
O -0.531 1.169 2.040
N 0.570 1.616 0.108
C 0.469 0.358 -0.492
C 0.946 -0.056 -1.713
C 0.568 -1.422 -1.841
C -0.113 -1.783 -0.703
C -0.745 -3.070 -0.318
O -2.159 -2.976 -0.170
N -0.164 -0.680 0.117
H -0.530 3.783 2.207
H 1.134 3.332 2.554
H 0.723 4.002 0.966
H 1.070 2.312 -0.414
H 1.497 0.542 -2.417
H 0.781 -2.072 -2.672
H -0.474 -3.820 -1.064
H -0.384 -3.415 0.650
H -2.501 -2.555 -0.962
H -0.616 -0.583 1.013

**C#CCC(=O)NCC(F)(F)F, C6H6F3NO**

Rotational constants (GHz): 1.850, 0.638, 0.531

17
C6H6F3NO
C -1.548 2.595 -1.131
C -1.194 1.536 -1.583
C -0.741 0.241 -2.078
C 0.155 -0.554 -1.133
O 0.581 -1.642 -1.462
N 0.439 0.038 0.055
C 1.250 -0.619 1.038
C 0.432 -1.040 2.237
F 1.214 -1.603 3.161
F -0.169 0.016 2.806
F -0.522 -1.911 1.916
H -1.876 3.530 -0.749
H -0.183 0.359 -3.006
H -1.594 -0.399 -2.303
H 0.030 0.935 0.255
H 1.677 -1.510 0.584
H 2.048 0.029 1.395

**CC(=O)N1CCC[C@H]1OCc1ccccc1C(=O)O, C14H17NO4**

Rotational constants (GHz): 0.486, 0.439, 0.320

36
C14H17NO4
C 1.566 -1.211 2.141
C 0.230 -1.473 1.494
O -0.109 -2.590 1.131
N -0.563 -0.381 1.319
C -0.287 0.966 1.828
C -1.615 1.711 1.633
C -2.651 0.593 1.490
C -1.885 -0.478 0.739
O -1.912 -0.119 -0.631
C -1.199 -1.001 -1.490
C 0.271 -0.663 -1.588
C 1.222 -1.677 -1.503
C 2.582 -1.389 -1.539
C 3.015 -0.071 -1.626
C 2.078 0.952 -1.702
C 0.717 0.658 -1.713
C -0.215 1.810 -1.851
O -0.118 2.844 -1.238
O -1.154 1.610 -2.791
H 2.122 -0.464 1.576
H 2.121 -2.143 2.164
H 1.440 -0.838 3.158
H -0.006 0.915 2.881
H 0.523 1.441 1.274
H -1.827 2.378 2.466
H -1.573 2.304 0.724
H -2.937 0.199 2.465
H -3.546 0.896 0.953
H -2.251 -1.496 0.865
H -1.669 -0.901 -2.466
H -1.304 -2.031 -1.143
H 0.890 -2.696 -1.364
H 3.301 -2.194 -1.472
H 4.070 0.159 -1.632
H 2.389 1.985 -1.768
H -1.717 2.394 -2.782

**CC(=O)OCC(C)(C)N, C6H13NO2**

Rotational constants (GHz): 3.187, 0.863, 0.799

22
C6H13NO2
C 0.739 -2.502 2.301
C 0.961 -1.988 0.910
O 1.667 -2.497 0.079
O 0.257 -0.861 0.694
C 0.402 -0.292 -0.616
C -0.471 0.956 -0.690
C -0.008 1.986 0.332
C -0.354 1.521 -2.098
N -1.882 0.668 -0.433
H 1.322 -3.404 2.448
H -0.318 -2.713 2.450
H 1.030 -1.744 3.025
H 1.453 -0.057 -0.787
H 0.091 -1.028 -1.358
H -0.122 1.602 1.345
H -0.606 2.889 0.236
H 1.041 2.237 0.179
H -0.967 2.416 -2.183
H 0.679 1.779 -2.332
H -0.699 0.797 -2.838
H -2.239 0.022 -1.128
H -1.978 0.211 0.466